Electron affinities of radicals, calculated (gas phase, 298.15 K, ±2 kJ/mol):

| radical | anion | electron affinity (kJ/mol) |
| --- | --- | --- |
| [CH2]C(=O)C=CCOC(C=C)OC | C=CC(OC)OCC=CC([CH2-])=O | 207.5 |
| CNC1CCOC1[S] | CNC1CCOC1[S-] | 233.7 |